## Computed tautomers (isolated molecules, 298.15 K, machine-learned potential, ±1.7 kJ/mol)

tautomer A: tautomer B; ΔH (A to B) (kJ/mol); ΔG (A to B) (kJ/mol)
C=C(O)ONCCc1ccccc1: CC(=O)ONCCc1ccccc1; -100.0; -101.1
C=C(O)ONCCl: CC(=O)ONCCl; -113.9; -116.1
C=C(O)ONCN(C)C: CC(=O)ONCN(C)C; -103.0; -107.3
C=C(O)ONCP(C)C: CC(=O)ONCP(C)C; -104.8; -107.6
C=C(O)ONCS: CC(=O)ONCS; -105.0; -108.0
C=C(O)ONCS(C)(=O)=O: CC(=O)ONCS(C)(=O)=O; -104.9; -103.7
C=C(O)ONCS(C)=O: CC(=O)ONCS(C)=O; -102.4; -99.7
C=C(O)ONC[SiH3]: CC(=O)ONC[SiH3]; -106.0; -109.4